Computed reaction enthalpies from bond strengths (isolated molecules, 298.15 K, bond dissociation enthalpies in kJ/mol, machine-learned potential, ±2 kJ/mol)

Brc1cnc(Br)nc1 + chloromethane (CCl) -> methane (C) + Clc1nc(Br)ncc1Br
Broken: H-C in Brc1cnc(Br)nc1 454.7, C-Cl in chloromethane (CCl) 349.7
Formed: H-C in methane (C) 438.0, C-Cl in Clc1nc(Br)ncc1Br 385.0
ΔH = 804.4 - 823.0 = -18.6 kJ/mol